## Conformers (calculated, gas phase, atoms numbered as in the SMILES, hydrogens last, machine-learned potential, ±0.1 kcal/mol)

### ClC[C@H]1C[C@@H]1c1ccc(Cl)cc1

conformer,shape,relative energy (kcal/mol)
1,Cl1-C2-C3-C4 -150°; C4-C5-C6-C7 52°,0.00
2,Cl1-C2-C3-C4 83°; C4-C5-C6-C7 -126°,0.81
3,Cl1-C2-C3-C4 -36°; C4-C5-C6-C7 -128°,1.45

### ClC[C@H]1C[C@@H]1c1ccco1

conformer,shape,relative energy (kcal/mol)
1,Cl1-C2-C3-C4 82°; C4-C5-C6-C7 19°,0.00
2,Cl1-C2-C3-C4 -35°; C4-C5-C6-C7 144°,0.06
3,Cl1-C2-C3-C4 -152°; C4-C5-C6-C7 -98°,0.14
4,Cl1-C2-C3-C4 83°; C4-C5-C6-C7 -86°,0.35

19
ClC[C@H]1C[C@@H]1c1ccco1 conformer 1, 0.00 kcal/mol
Cl 2.95 1.90 2.36
C 2.02 1.79 0.84
C 1.07 0.63 0.87
C -0.25 0.78 1.56
C -0.21 0.75 0.06
C -0.72 -0.42 -0.65
C -1.55 -1.44 -0.30
C -1.63 -2.30 -1.44
C -0.85 -1.74 -2.40
O -0.29 -0.59 -1.93
H 2.74 1.70 0.04
H 1.48 2.73 0.74
H 1.52 -0.35 0.89
H -0.45 1.73 2.04
H -0.64 -0.08 2.07
H -0.36 1.70 -0.45
H -2.04 -1.56 0.65
H -2.19 -3.21 -1.54
H -0.61 -2.00 -3.41

19
ClC[C@H]1C[C@@H]1c1ccco1 conformer 2, 0.06 kcal/mol
Cl -1.73 1.69 -2.84
C -2.35 0.87 -1.38
C -1.35 -0.06 -0.75
C -0.38 -0.86 -1.55
C 0.11 0.28 -0.68
C 0.87 0.01 0.54
C 1.90 0.66 1.15
C 2.21 -0.10 2.32
C 1.35 -1.14 2.34
O 0.52 -1.09 1.26
H -3.24 0.33 -1.69
H -2.64 1.66 -0.69
H -1.75 -0.54 0.13
H -0.17 -1.86 -1.20
H -0.35 -0.71 -2.61
H 0.43 1.17 -1.21
H 2.38 1.55 0.79
H 2.98 0.11 3.05
H 1.20 -1.96 3.01

19
ClC[C@H]1C[C@@H]1c1ccco1 conformer 3, 0.14 kcal/mol
Cl -2.54 -2.14 -1.27
C -2.57 -1.19 0.25
C -1.51 -0.14 0.24
C -0.94 0.32 1.55
C -0.11 -0.51 0.60
C 1.00 0.11 -0.13
C 1.12 0.61 -1.39
C 2.47 1.09 -1.50
C 3.06 0.83 -0.31
O 2.18 0.24 0.54
H -2.41 -1.90 1.06
H -3.56 -0.77 0.33
H -1.62 0.62 -0.53
H -1.29 -0.15 2.45
H -0.68 1.37 1.64
H 0.05 -1.54 0.89
H 0.35 0.63 -2.14
H 2.94 1.55 -2.36
H 4.05 0.99 0.07

19
ClC[C@H]1C[C@@H]1c1ccco1 conformer 4, 0.35 kcal/mol
Cl -2.09 2.04 -3.05
C -1.24 0.58 -2.46
C -0.76 0.76 -1.06
C -1.70 0.53 0.08
C -0.60 -0.46 -0.20
C 0.56 -0.56 0.70
C 1.74 0.10 0.78
C 2.43 -0.44 1.91
C 1.61 -1.40 2.42
O 0.46 -1.48 1.70
H -0.42 0.40 -3.15
H -1.95 -0.24 -2.53
H -0.02 1.54 -0.93
H -2.71 0.24 -0.16
H -1.59 1.15 0.96
H -0.91 -1.40 -0.64
H 2.08 0.88 0.12
H 3.40 -0.17 2.28
H 1.70 -2.08 3.25